Calculated geometry (isolated molecules, Å, at the energy minimum)

52
C15H28N6O3
H 4.3276 5.2579 -1.9831
H 3.6345 4.7314 -4.2636
C 1.9148 3.6185 -3.6198
H 2.3672 2.7431 -4.0853
H -4.2148 -3.9029 4.7186
H 0.1137 3.3757 -2.4259
H 5.4810 3.4894 -1.6122
N -0.8524 -0.2824 -1.4846
O -2.4461 -2.8417 4.9504
H -2.1868 -1.0076 4.2016
C -0.6450 0.7070 -2.5349
H -0.6703 -3.4542 1.4604
C -3.5261 -2.0239 2.8545
H -1.7020 -5.0941 3.8677
H 2.8358 0.2508 -1.5745
H 4.7891 2.8784 -3.1048
C -1.2126 -2.7429 2.0834
H -0.8383 -2.7833 3.1018
H 3.5140 2.5053 -0.3610
C 1.1882 3.2081 -2.3354
N -0.7626 -0.0009 -0.1841
C 4.5370 3.2382 -2.0972
H -1.1277 1.6231 -2.1933
H -3.0150 -2.9251 0.9886
C -3.1411 -4.0750 4.8336
H -4.5517 -2.3960 2.9046
O -0.9060 -1.4031 1.6469
C 2.9849 4.6835 -3.3782
H 3.1235 1.1209 -3.0532
C -2.7041 -3.0191 2.0328
N 3.7366 4.4587 -2.1512
H 2.5045 5.6582 -3.2746
H 1.2147 4.0105 -4.3575
C -0.9343 -1.2091 0.3360
H 1.5333 3.8345 -1.5126
C 1.4127 1.7562 -1.9390
O 0.6913 0.8803 -2.8378
C 3.9063 2.0957 -1.2946
H -3.5760 -1.0652 2.3342
N -1.1244 -2.1694 -0.5940
H -3.8005 -1.2846 4.8538
H -4.0889 -4.6239 2.2694
C -3.0165 -4.4737 2.4160
H 1.0318 1.6022 -0.9261
C 2.8468 1.2529 -2.0050
N -1.0620 -1.5501 -1.7530
H -2.9635 -4.5918 5.7737
H -2.5097 -5.1445 1.7211
C -2.9989 -1.7313 4.2568
H -1.1417 0.3072 -3.4137
N -2.6903 -4.9131 3.7641
H 4.7202 1.4213 -1.0198
SMILES: C1CNCCCC(OCn2nnc(OC[C@@H]3CCOCNC3)n2)C1

19
C4H10O4Si
H 2.5875 -1.0218 -2.2740
O -1.4904 -0.7700 1.8614
O -0.2927 1.7598 -0.3486
H -1.6123 1.6791 1.1987
H 0.0427 1.2861 1.6476
H 1.2314 2.7460 -1.9921
H 2.0151 2.5312 0.3405
H 0.8380 -0.8630 -1.9959
H -0.9316 -2.7555 1.6226
O 2.0529 0.5209 -1.0553
H -2.5734 -2.3619 1.0855
H 1.6800 0.2642 -3.0848
C 1.7647 -0.3207 -2.1667
C -1.0135 -0.2927 0.7033
C -0.7051 1.1830 0.8543
O -0.8614 -0.9492 -0.2901
C -1.8173 -2.1649 1.8406
Si 1.2805 1.9192 -0.7779
H -2.1950 -2.3896 2.8309
SMILES: CO[SiH2]OCC(=O)OC

16
C5H9NO
H 1.8110 -1.5840 0.4780
H -1.1079 1.0569 -2.2070
C -0.0101 -0.9724 -0.5600
H 1.0266 0.8825 -0.9682
H -1.0617 -1.2513 -0.4830
H 0.1655 1.6938 1.3542
C -1.0705 1.2803 -1.1412
H 0.3690 -2.3651 1.1193
C 0.0924 0.5568 -0.4963
C 0.6140 -0.2904 1.6550
H 0.3807 -1.3672 -1.4948
H -0.9773 2.3602 -1.0279
O 0.8744 -0.2953 2.8386
C 0.7469 -1.4478 0.6779
N 0.1546 0.7779 0.9392
H -2.0074 0.9650 -0.6838
SMILES: C[C@@H]1CCC(=O)N1

18
C7H9BrO
H 1.1634 -1.5475 0.2047
C -0.4090 0.6645 0.2388
C 0.4040 -0.7564 -1.6667
C 1.4811 -1.4377 -0.8314
H 1.6966 -2.4292 -1.2258
Br -1.2110 1.4950 -2.3509
C -0.1021 1.4320 1.3164
C -0.9250 0.9651 2.3899
H 0.9707 1.2841 -1.2061
H -0.5156 -1.3406 -1.6539
H 0.7207 -0.6715 -2.7054
C -1.6651 -0.0474 1.8776
H 2.4082 -0.8635 -0.8405
H 0.6184 2.2308 1.3385
H -2.4121 -0.6987 2.2909
H -0.9595 1.3321 3.3998
O -1.3631 -0.2489 0.5679
C 0.0992 0.6379 -1.1438
SMILES: CC[C@@H](Br)c1ccco1

22
C8H10ClF3
C -0.7744 -0.3243 0.8388
H -1.7876 1.4131 -0.0774
Cl 2.0012 -1.4695 -0.6059
H -0.3162 -1.4855 -2.1086
F 0.7559 0.2971 3.1628
C 0.5699 0.3633 0.8229
F 2.5947 0.5534 2.0160
C 1.3307 0.1918 -0.4920
H -0.9504 -0.9531 1.6995
C 0.4238 0.4744 -1.6745
H -1.4303 -0.1979 -2.5303
F 0.4159 1.7433 0.9524
H 0.0441 1.4906 -1.5478
C -0.7198 -0.5307 -1.7725
H 2.1887 0.8569 -0.4738
C -1.9708 0.4223 0.3104
H 1.0122 0.4622 -2.5906
H -2.0092 -1.6549 -0.3983
C -1.4338 -0.7417 -0.4582
H 1.5600 -1.1464 2.0522
C 1.3949 -0.0719 2.0280
H -2.8995 0.3076 0.8469
SMILES: FC(F)[C@@]1(F)[C@@H](Cl)CC[C@@H]2C[C@@H]21

22
C8H10ClF3
F -1.2497 -2.1888 -2.0423
C -0.8198 -0.5731 -0.3806
F -1.1575 -0.0947 -2.6569
C 0.6653 -0.8324 -0.5308
H 0.9432 -1.2877 -1.4690
H 0.8928 -1.3424 1.6092
C 1.2131 1.3257 0.8423
H 2.5949 0.2146 -0.4524
C 1.6788 0.0907 0.1083
Cl -2.8251 1.1357 0.3450
H -0.4256 0.5165 2.0364
H -0.8286 1.5110 -0.8109
H -0.5930 2.2130 1.6226
H -2.6396 -0.8546 -1.5510
H 1.8342 1.4956 1.7229
C -1.0832 0.8707 0.0322
H 1.3449 2.1908 0.1882
F -1.3641 -1.4125 0.5840
C -0.2566 1.2492 1.2462
C 1.4425 -1.2692 0.6827
C -1.5613 -0.9290 -1.6637
H 2.1942 -2.0291 0.5376
SMILES: FC(F)[C@@]1(F)[C@@H]2C[C@@H]2CC[C@@H]1Cl